Bond strengths (calculated, isolated molecules, 298.15 K, machine-learned potential, ±2 kJ/mol)

OCCCCCF

bond	radicals formed	bond dissociation enthalpy (kJ/mol)
C-C	[CH2]O + [CH2]CCCF	360.0
C-C	[CH2]CO + [CH2]CCF	372.9
C-C	[CH2]CCO + [CH2]CF	376.3
C-C	[CH2]CCCO + [CH2]F	384.3
C-H	O[CH]CCCCF + [H] (hydrogen atom)	392.2
C-O	[OH] (hydroxyl radical) + [CH2]CCCCF	392.7
C-H	OCC[CH]CCF + [H] (hydrogen atom)	410.0
C-H	OC[CH]CCCF + [H] (hydrogen atom)	415.3
C-H	OCCCC[CH]F + [H] (hydrogen atom)	415.7
C-H	OCCC[CH]CF + [H] (hydrogen atom)	417.4
O-H	[O]CCCCCF + [H] (hydrogen atom)	436.1
C-F	[CH2]CCCCO + [F] (fluorine atom)	473.0

CC(C)(C)c1nc(Br)co1

bond	radicals formed	bond dissociation enthalpy (kJ/mol)
C-C	[CH3] (methyl radical) + C[C](C)c1nc(Br)co1	311.3
C-Br	CC(C)(C)c1n[c]co1 + [Br] (bromine atom)	357.5
C-H	[CH2]C(C)(C)c1nc(Br)co1 + [H] (hydrogen atom)	431.8
C-C	C[C](C)C (tert-butyl radical) + Brc1co[c]n1	465.5
C-H	CC(C)(C)c1nc(Br)[c]o1 + [H] (hydrogen atom)	513.1

C=CC(OC=CCF)c1ccccc1

bond	radicals formed	bond dissociation enthalpy (kJ/mol)
C-O	C=C[CH]c1ccccc1 + [O]C=CCF	179.3
C-H	C=C[C](OC=CCF)c1ccccc1 + [H] (hydrogen atom)	335.5
C-H	C=CC(OC=C[CH]F)c1ccccc1 + [H] (hydrogen atom)	357.2
C-C	C=C[CH]OC=CCF + [c]1ccccc1 (phenyl radical)	360.8
C-C	[CH]=C (vinyl radical) + FCC=CO[CH]c1ccccc1	363.5
C-F	[CH2]C=COC(C=C)c1ccccc1 + [F] (fluorine atom)	405.4
C-O	C=CC([O])c1ccccc1 + [CH]=CCF	429.1
C-C	[CH]=COC(C=C)c1ccccc1 + [CH2]F	433.1
C-H	C=CC(O[C]=CCF)c1ccccc1 + [H] (hydrogen atom)	456.5
C-H	C=[C]C(OC=CCF)c1ccccc1 + [H] (hydrogen atom)	460.2
C-H	C=CC(OC=[C]CF)c1ccccc1 + [H] (hydrogen atom)	466.8
C-H	[CH]=CC(OC=CCF)c1ccccc1 + [H] (hydrogen atom)	468.3
C-H	C=CC(OC=CCF)c1c[c]ccc1 + [H] (hydrogen atom)	471.5
C-H	C=CC(OC=CCF)c1[c]cccc1 + [H] (hydrogen atom)	471.6
C-H	C=CC(OC=CCF)c1cc[c]cc1 + [H] (hydrogen atom)	471.9

FC(F)(F)OC1CSCS1

bond	radicals formed	bond dissociation enthalpy (kJ/mol)
C-H	FC(F)(F)OC1CS[CH]S1 + [H] (hydrogen atom)	366.4
C-O	[O]C(F)(F)F + [CH]1CSCS1	370.8
C-H	FC(F)(F)OC1[CH]SCS1 + [H] (hydrogen atom)	376.2
C-H	FC(F)(F)O[C]1CSCS1 + [H] (hydrogen atom)	396.6
C-O	F[C](F)F + [O]C1CSCS1	412.6
C-F	[F] (fluorine atom) + F[C](F)OC1CSCS1	528.6

CC(=O)OC(O)(O)CCF

bond	radicals formed	bond dissociation enthalpy (kJ/mol)
C-C	CC(=O)O[C](O)O + [CH2]CF	387.7
C-O	CC([O])=O + O[C](O)CCF	394.0
C-C	[CH2]C(O)(O)OC(C)=O + [CH2]F	396.2
C-C	[CH3] (methyl radical) + O=[C]OC(O)(O)CCF	398.5
C-H	[CH2]C(=O)OC(O)(O)CCF + [H] (hydrogen atom)	413.6
C-H	CC(=O)OC(O)(O)C[CH]F + [H] (hydrogen atom)	417.3
C-O	C[C]=O (acetyl radical) + [O]C(O)(O)CCF	429.5
C-H	CC(=O)OC(O)(O)[CH]CF + [H] (hydrogen atom)	430.8
C-O	CC(=O)O[C](O)CCF + [OH] (hydroxyl radical)	434.3
O-H	CC(=O)OC([O])(O)CCF + [H] (hydrogen atom)	469.5
C-F	[CH2]CC(O)(O)OC(C)=O + [F] (fluorine atom)	474.5

CC(C)(CO)[N+](=O)[O-]

bond	radicals formed	bond dissociation enthalpy (kJ/mol)
C-N	C[C](C)CO + O=[N+][O-]	266.7
C-C	C[C](C)[N+](=O)[O-] + [CH2]O	344.2
C-C	[CH3] (methyl radical) + C[C](CO)[N+](=O)[O-]	363.7
C-H	CC(C)([CH]O)[N+](=O)[O-] + [H] (hydrogen atom)	396.8
C-O	[CH2]C(C)(C)[N+](=O)[O-] + [OH] (hydroxyl radical)	405.5
C-H	[CH2]C(C)(CO)[N+](=O)[O-] + [H] (hydrogen atom)	430.3
O-H	CC(C)(C[O])[N+](=O)[O-] + [H] (hydrogen atom)	449.5

CC(=O)NCC(=O)OCc1cccs1

bond	radicals formed	bond dissociation enthalpy (kJ/mol)
C-O	CC(=O)NCC([O])=O + [CH2]c1cccs1	318.1
C-H	CC(=O)N[CH]C(=O)OCc1cccs1 + [H] (hydrogen atom)	352.3
C-C	[CH2]NC(C)=O + O=[C]OCc1cccs1	365.0
C-H	CC(=O)NCC(=O)O[CH]c1cccs1 + [H] (hydrogen atom)	368.0
C-C	[CH3] (methyl radical) + O=[C]NCC(=O)OCc1cccs1	372.9
C-N	CC([NH])=O + [CH2]C(=O)OCc1cccs1	385.9
C-N	C[C]=O (acetyl radical) + [NH]CC(=O)OCc1cccs1	404.8
C-H	[CH2]C(=O)NCC(=O)OCc1cccs1 + [H] (hydrogen atom)	416.1
C-O	CC(=O)NC[C]=O + [O]Cc1cccs1	429.7
C-C	[CH2]OC(=O)CNC(C)=O + [c]1cccs1	449.0
N-H	CC(=O)[N]CC(=O)OCc1cccs1 + [H] (hydrogen atom)	454.7
C-H	CC(=O)NCC(=O)OCc1c[c]cs1 + [H] (hydrogen atom)	483.8
C-H	CC(=O)NCC(=O)OCc1[c]ccs1 + [H] (hydrogen atom)	487.1
C-H	CC(=O)NCC(=O)OCc1cc[c]s1 + [H] (hydrogen atom)	492.6

O=C(CCO)c1cccc(-c2ccccc2)c1

bond	radicals formed	bond dissociation enthalpy (kJ/mol)
C-C	[CH2]C(=O)c1cccc(-c2ccccc2)c1 + [CH2]O	349.9
C-C	O=[C]c1cccc(-c2ccccc2)c1 + [CH2]CO	363.6
C-H	O=C([CH]CO)c1cccc(-c2ccccc2)c1 + [H] (hydrogen atom)	393.1
C-H	O=C(C[CH]O)c1cccc(-c2ccccc2)c1 + [H] (hydrogen atom)	398.0
C-O	[CH2]CC(=O)c1cccc(-c2ccccc2)c1 + [OH] (hydroxyl radical)	403.5
C-C	O=[C]CCO + [c]1cccc(-c2ccccc2)c1	415.5
O-H	[O]CCC(=O)c1cccc(-c2ccccc2)c1 + [H] (hydrogen atom)	449.6
C-H	O=C(CCO)c1[c]c(-c2ccccc2)ccc1 + [H] (hydrogen atom)	467.3
C-H	O=C(CCO)c1[c]ccc(-c2ccccc2)c1 + [H] (hydrogen atom)	469.6
C-H	O=C(CCO)c1cccc(-c2[c]cccc2)c1 + [H] (hydrogen atom)	470.3
C-H	O=C(CCO)c1cc[c]c(-c2ccccc2)c1 + [H] (hydrogen atom)	471.5
C-H	O=C(CCO)c1cccc(-c2c[c]ccc2)c1 + [H] (hydrogen atom)	471.6
C-H	O=C(CCO)c1c[c]cc(-c2ccccc2)c1 + [H] (hydrogen atom)	471.8
C-H	O=C(CCO)c1cccc(-c2cc[c]cc2)c1 + [H] (hydrogen atom)	473.0
C-C	O=C(CCO)c1c[c]ccc1 + [c]1ccccc1 (phenyl radical)	494.5